# Proton affinities of CCOC1CCCC1C, calculated (gas phase, 298.15 K, ±2 kJ/mol)

{"ion_formed": "CC[OH+]C1CCCC1C", "atom": "O", "proton_affinity_kj_per_mol": 851}